Bond strengths of CCc1cc(C(C)C)cc(N(C)C)c1, computed (isolated molecules, 298.15 K, from a machine-learned potential, ±0.6 kcal/mol)

bond	radicals formed	bond dissociation enthalpy (kcal/mol)
C-N	CCc1cc([N]C)cc(C(C)C)c1 + [CH3] (methyl radical)	69.3
C-C	C[CH]c1cc(CC)cc(N(C)C)c1 + [CH3] (methyl radical)	77.5
C-C	[CH3] (methyl radical) + [CH2]c1cc(C(C)C)cc(N(C)C)c1	77.6
C-H	CCc1cc([C](C)C)cc(N(C)C)c1 + [H] (hydrogen atom)	87.0
C-H	C[CH]c1cc(C(C)C)cc(N(C)C)c1 + [H] (hydrogen atom)	87.5
C-H	[CH2]N(C)c1cc(CC)cc(C(C)C)c1 + [H] (hydrogen atom)	89.9
C-N	CCc1c[c]cc(C(C)C)c1 + C[N]C	94.0
C-C	CCc1c[c]cc(N(C)C)c1 + C[CH]C (isopropyl radical)	100.2
C-H	[CH2]C(C)c1cc(CC)cc(N(C)C)c1 + [H] (hydrogen atom)	101.4
C-H	[CH2]Cc1cc(C(C)C)cc(N(C)C)c1 + [H] (hydrogen atom)	101.6
C-C	[CH2]C (ethyl radical) + CC(C)c1c[c]cc(N(C)C)c1	101.6
C-H	CCc1cc(C(C)C)[c]c(N(C)C)c1 + [H] (hydrogen atom)	110.8
C-H	CCc1[c]c(N(C)C)cc(C(C)C)c1 + [H] (hydrogen atom)	111.3
C-H	CCc1[c]c(C(C)C)cc(N(C)C)c1 + [H] (hydrogen atom)	112.9